## Conformers, computed (isolated molecules, atoms numbered as in the SMILES, hydrogens last, ±0.004 eV)

### O=[N+]([O-])[C@@H]1CO[C@H](OP(=O)(O)O)C1

{"conformer": "1", "shape": "O1-N2-C4-C5 -47°; O6-C7-O8-P9 169°; C7-O8-P9-O10 11°; O8-P9-O11-H18 -59°; O8-P9-O12-H19 -62°; hydrogen bond O11-H···O3 2.02 Å", "energy_above_the_lowest_ev": 0.000}
{"conformer": "2", "shape": "O1-N2-C4-C5 140°; O6-C7-O8-P9 169°; C7-O8-P9-O10 12°; O8-P9-O11-H18 -59°; O8-P9-O12-H19 -62°; hydrogen bond O11-H···O1 2.02 Å", "energy_above_the_lowest_ev": 0.000}
{"conformer": "3", "shape": "O1-N2-C4-C5 -12°; O6-C7-O8-P9 65°; C7-O8-P9-O10 48°; O8-P9-O11-H18 64°; O8-P9-O12-H19 59°; hydrogen bond O12-H···O6 2.26 Å", "energy_above_the_lowest_ev": 0.057}
{"conformer": "4", "shape": "O1-N2-C4-C5 -8°; O6-C7-O8-P9 43°; C7-O8-P9-O10 150°; O8-P9-O11-H18 -54°; O8-P9-O12-H19 -64°; hydrogen bond O11-H···O1 2.14 Å; hydrogen bond O12-H···O6 2.22 Å", "energy_above_the_lowest_ev": 0.091}

### C=CC(=O)CC(=O)C(F)F

{"conformer": "1", "shape": "C1-C2-C3-O4 180°; C2-C3-C5-C6 180°; C3-C5-C6-O7 116°; C5-C6-C8-F9 -140°", "energy_above_the_lowest_ev": 0.000}
{"conformer": "2", "shape": "C1-C2-C3-O4 1°; C2-C3-C5-C6 -179°; C3-C5-C6-O7 116°; C5-C6-C8-F9 -141°", "energy_above_the_lowest_ev": 0.022}
{"conformer": "3", "shape": "C1-C2-C3-O4 177°; C2-C3-C5-C6 -73°; C3-C5-C6-O7 -19°; C5-C6-C8-F9 -68°", "energy_above_the_lowest_ev": 0.030}
{"conformer": "4", "shape": "C1-C2-C3-O4 174°; C2-C3-C5-C6 -65°; C3-C5-C6-O7 112°; C5-C6-C8-F9 63°", "energy_above_the_lowest_ev": 0.049}

### COP(=O)(OC)OCCCO

{"conformer": "1", "shape": "C1-O2-P3-O4 -55°; O2-P3-O5-C6 -174°; O2-P3-O7-C8 125°; P3-O7-C8-C9 -94°; O7-C8-C9-C10 67°; hydrogen bond O11-H···O4 1.92 Å", "energy_above_the_lowest_ev": 0.000}
{"conformer": "2", "shape": "C1-O2-P3-O4 178°; O2-P3-O5-C6 178°; O2-P3-O7-C8 -91°; P3-O7-C8-C9 -112°; O7-C8-C9-C10 82°; hydrogen bond O11-H···O4 1.86 Å", "energy_above_the_lowest_ev": 0.049}
{"conformer": "3", "shape": "C1-O2-P3-O4 41°; O2-P3-O5-C6 -84°; O2-P3-O7-C8 178°; P3-O7-C8-C9 137°; O7-C8-C9-C10 -56°", "energy_above_the_lowest_ev": 0.098}
{"conformer": "4", "shape": "C1-O2-P3-O4 -45°; O2-P3-O5-C6 -170°; O2-P3-O7-C8 83°; P3-O7-C8-C9 175°; O7-C8-C9-C10 60°", "energy_above_the_lowest_ev": 0.151}
{"conformer": "5", "shape": "C1-O2-P3-O4 46°; O2-P3-O5-C6 -74°; O2-P3-O7-C8 -49°; P3-O7-C8-C9 158°; O7-C8-C9-C10 -60°", "energy_above_the_lowest_ev": 0.173}

### FC(F)C(F)(F)c1cc(O[C@@H]2CC[C@@H]3CCCCCC[C@@H]3C2)cs1

{"conformer": "1", "shape": "F1-C2-C4-F5 -179°; C2-C4-C7-C8 84°; C8-C9-O10-C11 23°; C9-O10-C11-C12 -171°; O10 on C11 equatorial; C15 on C14 axial; C20 on C21 equatorial", "energy_above_the_lowest_ev": 0.000}
{"conformer": "2", "shape": "F1-C2-C4-F5 -61°; C2-C4-C7-C8 -86°; C8-C9-O10-C11 20°; C9-O10-C11-C12 -170°; O10 on C11 equatorial; C15 on C14 axial; C20 on C21 equatorial", "energy_above_the_lowest_ev": 0.025}
{"conformer": "3", "shape": "F1-C2-C4-F5 -61°; C2-C4-C7-C8 -93°; C8-C9-O10-C11 -23°; C9-O10-C11-C12 -68°; O10 on C11 equatorial; C15 on C14 axial; C20 on C21 equatorial", "energy_above_the_lowest_ev": 0.041}
{"conformer": "4", "shape": "F1-C2-C4-F5 64°; C2-C4-C7-C8 -83°; C8-C9-O10-C11 32°; C9-O10-C11-C12 -173°; O10 on C11 equatorial; C15 on C14 axial; C20 on C21 equatorial", "energy_above_the_lowest_ev": 0.059}
{"conformer": "5", "shape": "F1-C2-C4-F5 -178°; C2-C4-C7-C8 81°; C8-C9-O10-C11 18°; C9-O10-C11-C12 54°; O10 on C11 equatorial; C15 on C14 axial; C20 on C21 equatorial", "energy_above_the_lowest_ev": 0.134}

### FC(F)C(F)(F)c1cc(O[C@@H]2CC[C@@H]3CCCCCC[C@H]3C2)cs1

{"conformer": "1", "shape": "F1-C2-C4-F5 -179°; C2-C4-C7-C8 84°; C8-C9-O10-C11 -174°; C9-O10-C11-C12 -165°; O10 on C11 axial; C15 on C14 equatorial; C20 on C21 equatorial", "energy_above_the_lowest_ev": 0.000}
{"conformer": "2", "shape": "F1-C2-C4-F5 64°; C2-C4-C7-C8 90°; C8-C9-O10-C11 -177°; C9-O10-C11-C12 -73°", "energy_above_the_lowest_ev": 0.084}
{"conformer": "3", "shape": "F1-C2-C4-F5 63°; C2-C4-C7-C8 9°; C8-C9-O10-C11 -179°; C9-O10-C11-C12 -161°", "energy_above_the_lowest_ev": 0.131}
{"conformer": "4", "shape": "F1-C2-C4-F5 -63°; C2-C4-C7-C8 -94°; C8-C9-O10-C11 -179°; C9-O10-C11-C12 -76°", "energy_above_the_lowest_ev": 0.134}
{"conformer": "5", "shape": "F1-C2-C4-F5 56°; C2-C4-C7-C8 83°; C8-C9-O10-C11 175°; C9-O10-C11-C12 -75°", "energy_above_the_lowest_ev": 0.158}

### FC(F)C(F)(F)c1cc(O[C@@H]2CC[C@H]3CCCCCC[C@@H]3C2)cs1

{"conformer": "1", "shape": "F1-C2-C4-F5 -64°; C2-C4-C7-C8 85°; C8-C9-O10-C11 -176°; C9-O10-C11-C12 -166°", "energy_above_the_lowest_ev": 0.000}
{"conformer": "2", "shape": "F1-C2-C4-F5 -64°; C2-C4-C7-C8 77°; C8-C9-O10-C11 -135°; C9-O10-C11-C12 46°; O10 on C11 equatorial; C15 on C14 equatorial; C20 on C21 equatorial", "energy_above_the_lowest_ev": 0.016}
{"conformer": "3", "shape": "F1-C2-C4-F5 -64°; C2-C4-C7-C8 87°; C8-C9-O10-C11 -179°; C9-O10-C11-C12 -164°", "energy_above_the_lowest_ev": 0.032}
{"conformer": "4", "shape": "F1-C2-C4-F5 178°; C2-C4-C7-C8 93°; C8-C9-O10-C11 173°; C9-O10-C11-C12 -73°", "energy_above_the_lowest_ev": 0.062}
{"conformer": "5", "shape": "F1-C2-C4-F5 60°; C2-C4-C7-C8 87°; C8-C9-O10-C11 6°; C9-O10-C11-C12 -165°", "energy_above_the_lowest_ev": 0.072}